## Enthalpies of isomers (computed, gas phase, 298.15 K, from a machine-learned potential, ±1.2 kJ/mol)

### C6H13NO2

isomer: ΔH relative to the lowest isomer listed (kJ/mol)
- CC[C@H](CN)OC(C)=O: 0
- CC(=O)O[C@H](C)N(C)C: 28
- CC(=O)OCCN(C)C: 59
- CN(C)C1(C)OCCO1: 110
- CCCC(C)(C)[N+](=O)[O-]: 249
- NC[C@H]1CCC[C@@H]1OO: 285

### C10H12NO3P

- CP(C)c1c(/C=N/O)cccc1C(=O)O: 0
- CP(C)c1c(/C=N\O)cccc1C(=O)O: 7

### C18H29N

- CC[C@H]1CC[C@H]2CCC[C@@H]3CCC[C@@H](C#N)[C@@]32CC1: 0
- CC[C@H]1CC[C@H]2CCC[C@H]3CCC[C@@H](C#N)[C@]32CC1: 8
- CC[C@H]1CC[C@H]2CCC[C@@H]3CCC[C@H](C#N)[C@@]32CC1: 16
- CC[C@H]1CC[C@@H]2CCC[C@H]3CCC[C@H](C#N)[C@@]32CC1: 28